# Calculated conformers (gas phase, atoms numbered as in the SMILES, hydrogens last, ±0.4 kJ/mol)

## CN1CS[C@@]2(S(=O)(=O)c3cccc4c3CCN4)[C@H](N)CCCO[C@H]12

conformer,shape,energy above the lowest (kJ/mol)
1,S4-C5-S6-O7 -164°; C5-S6-C9-C10 90°; C5-C18-N19-H39 62°; hydrogen bond N19-H···O8 2.19 Å,0.00
2,S4-C5-S6-O7 -162°; C5-S6-C9-C10 89°; C5-C18-N19-H39 -73°; hydrogen bond N19-H···O8 2.16 Å,2.20
3,S4-C5-S6-O7 -165°; C5-S6-C9-C10 88°; C5-C18-N19-H39 -67°; hydrogen bond N19-H···O8 2.07 Å,5.35
4,S4-C5-S6-O7 59°; C5-S6-C9-C10 -90°; C5-C18-N19-H39 174°; hydrogen bond N19-H···O7 2.13 Å,8.21
5,S4-C5-S6-O7 -168°; C5-S6-C9-C10 89°; C5-C18-N19-H39 -56°; hydrogen bond N19-H···O8 2.14 Å,10.72

## CN1CS[C@]2(S(=O)(=O)c3cccc4c3CCN4)[C@@H]1OCCC[C@@H]2N

conformer,shape,energy above the lowest (kJ/mol)
1,S4-C5-S6-O7 -172°; C5-S6-C9-C10 88°; C22-C23-N24-H46 -70°,0.00
2,S4-C5-S6-O7 57°; C5-S6-C9-C10 87°; C22-C23-N24-H46 56°,1.69
3,S4-C5-S6-O7 63°; C5-S6-C9-C10 91°; C22-C23-N24-H46 56°,9.89
4,S4-C5-S6-O7 -56°; C5-S6-C9-C10 86°; C22-C23-N24-H46 176°,12.36
5,S4-C5-S6-O7 -52°; C5-S6-C9-C10 87°; C22-C23-N24-H46 -65°; hydrogen bond N24-H···O8 2.29 Å,20.07